Reaction enthalpies from bond strengths, computed (isolated molecules, 298.15 K, bond dissociation enthalpies in kcal/mol, ±0.5 kcal/mol):

N#Cc1nsnc1F + Br (hydrogen bromide) -> Fc1nsnc1Br + C#N (hydrogen cyanide): ΔH 9.1 kcal/mol
  broken: C-C in N#Cc1nsnc1F 128.9, Br-H in Br (hydrogen bromide) 87.2
  formed: C-Br in Fc1nsnc1Br 80.7, C-H in C#N (hydrogen cyanide) 126.3